Conformers (calculated, gas phase, atoms numbered as in the SMILES, hydrogens last, from a machine-learned potential, ±0.4 kJ/mol)

Cl[SiH2]Cc1cccs1

conformer	shape	ΔE (kJ/mol)
1	Cl1-Si2-C3-C4 179°; Si2-C3-C4-C5 -90°	0.0
2	Cl1-Si2-C3-C4 -66°; Si2-C3-C4-C5 87°	1.4

COC(=O)OCc1ccc(N)cc1

conformer	shape	ΔE (kJ/mol)
1	C1-O2-C3-O4 0°; O2-C3-O5-C6 176°; C3-O5-C6-C7 -83°; O5-C6-C7-C8 -80°; C9-C10-N11-H21 158°	0.0
2	C1-O2-C3-O4 0°; O2-C3-O5-C6 180°; C3-O5-C6-C7 180°; O5-C6-C7-C8 90°; C9-C10-N11-H21 157°	3.8
3	C1-O2-C3-O4 -179°; O2-C3-O5-C6 -176°; C3-O5-C6-C7 86°; O5-C6-C7-C8 87°; C9-C10-N11-H21 27°	12.1